Reaction enthalpies from bond strengths, computed (isolated molecules, 298.15 K, bond dissociation enthalpies in kcal/mol, machine-learned potential, ±0.5 kcal/mol)

NC(=S)NBr + [H][H] (hydrogen) → NC=S + NBr; broken C-N in NC(=S)NBr 80.6, H-H in [H][H] (hydrogen) 104.1; formed C-H in NC=S 92.4, N-H in NBr 93.5; ΔH 184.7 - 185.9 = -1.2 kcal/mol

NC(=S)NC1CCC1 + OO (hydrogen peroxide) → ONC(=S)NC1CCC1 + O (water); broken N-H in NC(=S)NC1CCC1 96.8, O-O in OO (hydrogen peroxide) 50.1; formed N-O in ONC(=S)NC1CCC1 57.5, H-O in O (water) 118.6; ΔH 146.9 - 176.1 = -29.2 kcal/mol

NC(=S)NC1CO1 + OO (hydrogen peroxide) → ONC(=S)NC1CO1 + O (water); broken N-H in NC(=S)NC1CO1 97.9, O-O in OO (hydrogen peroxide) 50.1; formed N-O in ONC(=S)NC1CO1 56.7, H-O in O (water) 118.6; ΔH 148.0 - 175.3 = -27.3 kcal/mol